# Tautomeric equilibria (computed, gas phase, 298.15 K, ±2 kJ/mol)

tautomer A: tautomer B, ΔH (A to B) (kJ/mol), ΔG (A to B) (kJ/mol), B at equilibrium (%)
C=CCC(=O)N(C)CS(C)(=O)=O: C=CC=C(O)N(C)CS(C)(=O)=O, 71.2, 76.5, <1
C=CCC(=O)N(C)CSC: C=CC=C(O)N(C)CSC, 72.8, 75.5, <1
C=CCC(=O)N(C)C[N+](=O)[O-]: C=CC=C(O)N(C)C[N+](=O)[O-], 70.1, 69.7, <1
C=CCC(=O)N(C)C[N+](=O)[O-]: C=CCC(=O)N(C)C=[N+]([O-])O, 60.1, 58.1, <1
C=CCC(=O)N(C)C[N+](=O)[O-]: C=CC=C(O)N(C)C=[N+]([O-])O, 119.1, 121.0, <1
C=CCC(=O)N(C)Cc1ccc(N)cc1: C=CC=C(O)N(C)Cc1ccc(N)cc1, 76.8, 79.1, <1
C=CCCC(=O)N(C)C[Si](C)(C)C: C=CCC=C(O)N(C)C[Si](C)(C)C, 103.5, 105.9, <1
C=CCCC(=O)N(C)Cc1ccc(F)cc1: C=CCC=C(O)N(C)Cc1ccc(F)cc1, 92.6, 97.4, <1
C=CCCN(C)C(=O)CSC: C=CCCN(C)C(O)=CSC, 75.4, 74.9, <1
C=CCCN(C)C(C)=O: C=CCCN(C)C(=C)O, 102.3, 102.4, <1
C=CCN(C)C(=O)CC: C=CCN(C)C(O)=CC, 101.4, 102.3, <1
C=CCN(C)C(=O)CC(=O)OC: C=CCN(C)C(=O)C=C(O)OC, 33.9, 36.6, <1
C=CCN(C)C(=O)CC(=O)OC: C=CCN(C)C(O)=CC(=O)OC, 21.0, 25.6, <1
C=CCN(C)C(=O)CC(C)(C)C: C=CCN(C)C(O)=CC(C)(C)C, 103.0, 103.1, <1
C=CCN(C)C(=O)CC(C)C: C=CCN(C)C(O)=CC(C)C, 104.6, 104.4, <1